## Heats of reaction (computed, gas phase, 298.15 K, from a machine-learned potential, ±0.6 kcal/mol)

| reaction | ΔH (kcal/mol) |
| --- | --- |
| OCc1ccc(Br)s1 + ClCl -> OCc1cc(Cl)c(Br)s1 + Cl | -27.0 |
| OCc1ccc(Br)s1 + O[N+](=O)[O-] -> O=[N+]([O-])c1cc(CO)sc1Br + O | -24.9 |
| OCc1ccc(CCl)s1 + ClCl -> OCc1sc(CCl)cc1Cl + Cl | -27.9 |
| OCc1ccc(CCl)s1 + C -> CCl + Cc1ccc(CO)s1 | 2.3 |